# Geometry of CO[C@@H](C(F)F)[C@](C)(CC(F)(F)F)c1cccc(Cl)c1, C13H14ClF5O, computed (gas phase, Å, at the energy minimum)

Rotational constants (GHz): 0.375, 0.215, 0.194

34
C13H14ClF5O
C -1.72 0.33 -1.79
H -1.55 -1.68 0.90
Cl 1.25 -2.48 -3.65
C -0.73 -1.13 2.74
C 0.23 -1.07 -1.60
H -1.65 2.03 0.36
C -0.53 0.17 0.47
H -2.64 0.39 -3.73
F 2.39 2.47 0.07
C -1.63 1.12 0.95
C 1.26 1.83 -0.33
C -0.65 -1.18 1.23
F -1.92 -0.72 3.19
C 2.93 0.06 1.67
H 1.05 -1.47 -1.04
C -1.84 -0.03 -3.14
F 0.31 2.80 -0.48
H 3.47 -0.87 1.74
H -1.46 1.40 1.99
C -0.69 -0.19 -1.01
H 0.20 -1.81 0.99
H -1.01 -1.17 -4.77
H 2.55 0.34 2.65
C 0.10 -1.40 -2.94
H -2.61 0.64 0.89
C 0.86 0.82 0.74
H 3.59 0.84 1.30
C -0.93 -0.89 -3.73
O 1.86 -0.18 0.76
H 0.82 1.35 1.69
H -2.44 1.01 -1.37
F 0.19 -0.33 3.30
H 1.45 1.38 -1.30
F -0.53 -2.36 3.24